Distorted molecules: computed positions (Å) and forces (eV/Å, ±0.009); atoms in the order of the SMILES, hydrogens last

**CC(=O)C[C@@H]1CCC=C1c1ccc(N)cc1**

Energy above the relaxed shape: 0.560 eV

33
positions, forces
C 0.141 4.355 -0.167 -0.437 -1.520 0.056
C 0.584 3.114 0.631 -0.538 0.275 -2.216
O 0.937 3.214 1.758 0.626 0.053 2.118
C 0.545 1.773 -0.104 -0.447 0.992 -0.347
C 1.213 0.652 0.656 -0.453 -0.454 -0.385
C 2.728 0.758 0.651 0.805 -0.855 -0.232
C 3.229 -0.136 -0.515 -0.581 -1.133 1.603
C 2.068 -1.087 -0.639 0.272 -1.146 -1.007
C 0.947 -0.690 -0.037 -0.143 0.649 0.386
C -0.392 -1.328 -0.071 1.182 0.376 0.018
C -1.372 -0.967 0.881 2.232 1.335 -0.291
C -2.563 -1.574 0.826 -3.965 0.494 2.654
C -2.898 -2.565 -0.075 -0.788 -0.957 -0.332
N -4.181 -3.162 -0.103 0.357 1.317 0.635
C -1.951 -2.940 -0.987 2.330 0.680 -0.921
C -0.668 -2.300 -1.030 -3.125 -0.012 2.162
H -0.813 4.101 -0.653 0.160 0.330 0.189
H 0.845 4.518 -0.970 0.285 0.276 -0.119
H 0.052 5.188 0.510 0.002 0.287 -0.022
H 1.002 1.940 -1.096 -0.110 -0.227 0.247
H -0.530 1.594 -0.298 0.384 -0.181 0.034
H 0.834 0.653 1.666 -0.095 0.076 0.370
H 3.120 1.744 0.558 0.023 0.906 0.047
H 3.128 0.345 1.573 -0.043 -0.024 0.159
H 4.173 -0.667 -0.302 -0.348 0.353 0.005
H 3.350 0.396 -1.414 0.250 0.800 -1.232
H 2.131 -2.006 -1.245 0.027 0.490 0.343
H -1.149 -0.147 1.608 -0.336 -0.998 -0.671
H -3.381 -1.255 1.590 1.459 -0.597 -1.375
H -4.644 -3.139 0.790 -0.057 -0.015 0.007
H -4.230 -4.063 -0.508 0.159 -0.685 -0.339
H -2.142 -3.681 -1.732 -0.300 -0.447 -0.259
H 0.040 -2.603 -1.720 1.214 -0.437 -1.282

**OCC/C=N\COC(F)(F)F**

Energy above the relaxed shape: 0.514 eV

19
positions, forces
O -0.235 -1.193 2.163 -0.004 -0.006 0.017
C 0.498 -2.160 1.427 -0.070 -0.030 0.059
C 0.943 -1.498 0.134 -0.198 0.263 -0.114
C -0.239 -1.172 -0.740 -2.386 4.061 -0.577
N -0.916 0.042 -0.876 2.496 -7.035 -0.324
C -0.416 1.066 -0.100 0.102 1.601 0.652
O -1.137 2.231 -0.515 0.090 0.842 0.166
C -0.570 2.934 -1.498 -0.093 -0.009 0.124
F -0.301 2.206 -2.585 0.024 0.021 -0.018
F -1.390 3.912 -1.841 -0.007 0.004 -0.023
F 0.596 3.488 -1.122 0.045 0.006 -0.010
H -0.613 -1.612 2.938 0.015 0.008 -0.024
H -0.124 -3.033 1.207 0.015 0.013 -0.001
H 1.373 -2.493 1.989 0.024 -0.001 -0.012
H 1.597 -2.188 -0.400 -0.016 -0.007 -0.031
H 1.521 -0.608 0.380 0.011 0.003 0.011
H -0.637 -2.003 -1.321 -0.127 0.299 0.001
H 0.653 1.260 -0.197 0.053 -0.061 -0.013
H -0.668 0.934 0.947 0.027 0.027 0.114

**C=C[C@@H](Br)C[C@H](C=C)C(N)=O**

Energy above the relaxed shape: 0.292 eV

23
positions, forces
C -1.053 -0.543 -2.842 -0.039 0.000 -0.007
C -1.056 0.565 -2.102 0.022 -0.015 0.016
C 0.186 1.195 -1.579 -0.001 -0.117 0.007
Br 0.324 2.999 -2.356 -0.012 -0.030 0.037
C 0.205 1.339 -0.065 0.641 0.833 0.117
C 0.230 0.050 0.698 -3.587 -2.902 -1.840
C -0.113 0.177 2.123 0.540 0.600 0.887
C -1.164 -0.329 2.765 -0.020 -0.065 -0.202
C 1.444 -0.801 0.447 0.820 0.358 0.360
N 1.453 -2.025 1.037 -0.166 0.014 -0.030
O 2.377 -0.388 -0.216 0.150 -0.175 -0.253
H -1.975 -0.987 -3.192 0.019 0.011 0.007
H -0.127 -1.025 -3.122 0.019 -0.006 -0.001
H -1.990 1.046 -1.833 -0.009 0.003 0.001
H 1.072 0.678 -1.930 0.003 -0.001 0.002
H 1.108 1.872 0.230 0.008 0.343 -0.179
H -0.655 1.935 0.244 -0.002 -0.052 0.049
H -0.662 -0.614 0.239 1.669 1.155 0.801
H 0.614 0.774 2.666 -0.088 0.024 0.314
H -1.315 -0.158 3.820 0.034 0.010 -0.012
H -1.909 -0.918 2.243 -0.004 -0.001 -0.022
H 2.315 -2.538 1.022 -0.002 0.008 -0.041
H 0.776 -2.245 1.744 0.003 0.007 -0.016